## Conformers, calculated (isolated molecules, atoms numbered as in the SMILES, hydrogens last, ±0.1 kcal/mol)

### O=C(/C=C/C(F)F)OCc1ccco1

conformer,shape,energy above the lowest (kcal/mol)
1,O1-C2-C3-C4 2°; C3-C4-C5-F6 -126°; O1-C2-O8-C9 1°; C2-O8-C9-C10 82°; O8-C9-C10-C11 -94°,0.00
2,O1-C2-C3-C4 0°; C3-C4-C5-F6 121°; O1-C2-O8-C9 -1°; C2-O8-C9-C10 -178°; O8-C9-C10-C11 -106°,0.50
3,O1-C2-C3-C4 175°; C3-C4-C5-F6 -129°; O1-C2-O8-C9 -3°; C2-O8-C9-C10 -82°; O8-C9-C10-C11 91°,0.55
4,O1-C2-C3-C4 -1°; C3-C4-C5-F6 8°; O1-C2-O8-C9 -1°; C2-O8-C9-C10 -177°; O8-C9-C10-C11 -105°,0.62
5,O1-C2-C3-C4 -180°; C3-C4-C5-F6 8°; O1-C2-O8-C9 1°; C2-O8-C9-C10 177°; O8-C9-C10-C11 107°,1.10

### O=C(/C=C\C(F)F)OCc1ccco1

conformer,shape,energy above the lowest (kcal/mol)
1,O1-C2-C3-C4 4°; C3-C4-C5-F6 -121°; O1-C2-O8-C9 2°; C2-O8-C9-C10 82°; O8-C9-C10-C11 -97°,0.00
2,O1-C2-C3-C4 -3°; C3-C4-C5-F6 -123°; O1-C2-O8-C9 0°; C2-O8-C9-C10 178°; O8-C9-C10-C11 103°,0.60
3,O1-C2-C3-C4 159°; C3-C4-C5-F6 107°; O1-C2-O8-C9 -5°; C2-O8-C9-C10 -82°; O8-C9-C10-C11 97°,1.26

### CC(C)/C=N/OC(=O)CC(F)F

conformer,shape,energy above the lowest (kcal/mol)
1,C1-C2-C4-N5 120°; C4-N5-O6-C7 -170°; N5-O6-C7-O8 4°; O6-C7-C9-C10 -146°; C7-C9-C10-F11 -172°,0.00
2,C1-C2-C4-N5 121°; C4-N5-O6-C7 -162°; N5-O6-C7-O8 7°; O6-C7-C9-C10 -143°; C7-C9-C10-F11 -173°,0.04
3,C1-C2-C4-N5 -119°; C4-N5-O6-C7 178°; N5-O6-C7-O8 177°; O6-C7-C9-C10 -172°; C7-C9-C10-F11 74°,0.06
4,C1-C2-C4-N5 -2°; C4-N5-O6-C7 -176°; N5-O6-C7-O8 2°; O6-C7-C9-C10 -150°; C7-C9-C10-F11 -172°,0.12
5,C1-C2-C4-N5 -3°; C4-N5-O6-C7 178°; N5-O6-C7-O8 177°; O6-C7-C9-C10 -171°; C7-C9-C10-F11 -169°,0.18